A distorted molecule, computed positions (bohr) and forces (hartree/bohr, ±0.00018). Atoms in the order of the SMILES, hydrogens last

**O=C[C@@H](F)COC(F)(F)F**

Energy above the relaxed shape: 0.0560 hartree

{"atoms": ["O", "C", "C", "F", "C", "O", "C", "F", "F", "F", "H", "H", "H", "H"],
 "positions": [[5.036, -0.637, -0.06], [3.466, -1.948, 0.751], [1.105, -2.47, -0.706], [-0.366, -4.225, 0.825], [-0.547, -0.035, -1.211], [-1.018, 0.992, 0.996], [-2.46, 3.076, 1.131], [-4.719, 2.563, 0.064], [-2.54, 4.037, 3.107], [-1.405, 4.787, -0.574], [3.558, -2.7, 2.61], [1.666, -3.525, -2.592], [0.577, 0.951, -2.551], [-2.334, -0.793, -2.092]],
 "forces": [[0.0572, 0.0436, -0.0309], [-0.0475, -0.0185, 0.012], [-0.0305, -0.0337, -0.0173], [0.0185, 0.023, -0.0238], [0.0022, -0.0992, -0.0615], [-0.0002, 0.0286, 0.0915], [0.0254, -0.0544, -0.2153], [-0.0094, 0.0034, 0.0164], [-0.0162, 0.0622, 0.1679], [-0.0052, 0.0015, 0.0069], [-0.0004, -0.0153, 0.0236], [-0.0164, 0.0237, 0.0366], [0.0048, 0.0239, -0.0085], [0.0178, 0.0111, 0.0022]]}